Calculated positions (bohr) and forces (hartree/bohr, ±0.00018), distorted molecules. Atoms in the order of the SMILES, hydrogens last

## NC[C@@H](CCl)COC(F)(F)F

Energy above the relaxed shape: 0.2256 hartree

| atom | x (bohr) | y (bohr) | z (bohr) | Fx (hartree/bohr) | Fy (hartree/bohr) | Fz (hartree/bohr) |
| --- | --- | --- | --- | --- | --- | --- |
| N1 | 2.915 | -3.427 | -1.669 | -0.3368 | -0.1321 | 0.0008 |
| C2 | 0.856 | -1.881 | -2.852 | 0.3127 | 0.1768 | 0.0078 |
| C3 | 0.692 | 0.685 | -1.231 | -0.0400 | -0.1834 | 0.0509 |
| C4 | -0.803 | 2.303 | -2.499 | -0.0764 | 0.0661 | -0.0217 |
| Cl5 | -3.825 | 1.330 | -3.448 | -0.0254 | -0.0189 | 0.0005 |
| C6 | -0.646 | -0.404 | 1.408 | 0.1807 | 0.0527 | -0.0212 |
| O7 | -0.673 | 1.864 | 2.882 | 0.0419 | 0.0429 | -0.0659 |
| C8 | -1.120 | 1.835 | 5.129 | -0.1248 | -0.0596 | 0.1374 |
| F9 | -3.904 | 0.760 | 5.236 | 0.0402 | 0.0156 | 0.0034 |
| F10 | 0.020 | 0.062 | 6.616 | 0.0068 | 0.0249 | -0.0197 |
| F11 | -1.451 | 3.932 | 6.548 | 0.0277 | -0.0162 | -0.0393 |
| H12 | 2.669 | -5.161 | -2.573 | 0.0144 | 0.0158 | 0.0195 |
| H13 | 4.396 | -2.974 | -1.793 | 0.2858 | 0.1016 | -0.0337 |
| H14 | -0.618 | -2.603 | -3.038 | -0.2318 | -0.1262 | -0.0222 |
| H15 | 1.587 | -1.125 | -4.886 | -0.0217 | -0.0196 | 0.0386 |
| H16 | 2.450 | 1.290 | -0.873 | 0.0637 | 0.0258 | 0.0154 |
| H17 | -0.171 | 2.863 | -4.205 | 0.0373 | 0.0227 | -0.0532 |
| H18 | -1.202 | 3.876 | -1.422 | -0.0060 | 0.0417 | 0.0215 |
| H19 | -2.332 | -0.899 | 0.966 | -0.1119 | -0.0418 | -0.0159 |
| H20 | 0.883 | -1.739 | 2.121 | -0.0365 | 0.0112 | -0.0030 |

## C=C[C@@H](SC#N)C(=O)O

Energy above the relaxed shape: 0.0103 hartree

| atom | x (bohr) | y (bohr) | z (bohr) | Fx (hartree/bohr) | Fy (hartree/bohr) | Fz (hartree/bohr) |
| --- | --- | --- | --- | --- | --- | --- |
| C1 | 0.681 | 3.683 | 0.319 | 0.0231 | -0.0354 | 0.0174 |
| C2 | 1.306 | 1.219 | 0.871 | -0.1003 | 0.0539 | -0.0678 |
| C3 | -0.424 | -0.833 | -0.234 | 0.0173 | 0.0013 | 0.0116 |
| S4 | 1.290 | -2.710 | -2.600 | -0.0008 | -0.0005 | -0.0008 |
| C5 | 1.502 | -0.383 | -4.779 | -0.0001 | -0.0006 | 0.0006 |
| N6 | 1.653 | 1.197 | -6.295 | 0.0000 | 0.0005 | -0.0004 |
| C7 | -1.132 | -2.702 | 1.811 | -0.0011 | -0.0005 | -0.0023 |
| O8 | -0.177 | -4.743 | 2.081 | 0.0006 | -0.0010 | 0.0009 |
| O9 | -2.940 | -1.766 | 3.312 | -0.0006 | -0.0002 | 0.0007 |
| H10 | -0.935 | 4.243 | -0.800 | 0.0004 | -0.0049 | 0.0004 |
| H11 | 1.891 | 5.161 | 1.035 | -0.0007 | 0.0028 | -0.0008 |
| H12 | 2.817 | 0.702 | 1.867 | 0.0588 | -0.0199 | 0.0387 |
| H13 | -2.135 | -0.085 | -1.098 | 0.0033 | 0.0041 | 0.0019 |
| H14 | -3.268 | -3.026 | 4.593 | 0.0001 | 0.0003 | -0.0001 |

## COC(=S)CNC(C)=O

Energy above the relaxed shape: 0.0068 hartree

| atom | x (bohr) | y (bohr) | z (bohr) | Fx (hartree/bohr) | Fy (hartree/bohr) | Fz (hartree/bohr) |
| --- | --- | --- | --- | --- | --- | --- |
| C1 | -0.034 | -6.289 | -3.033 | -0.0073 | -0.0272 | 0.0082 |
| O2 | -0.091 | -4.620 | -0.842 | 0.0043 | -0.0212 | -0.0284 |
| C3 | -0.029 | -2.201 | -1.431 | -0.0037 | 0.0004 | 0.0463 |
| S4 | -0.047 | -0.946 | -4.136 | 0.0012 | 0.0144 | -0.0406 |
| C5 | -0.044 | -0.782 | 1.029 | -0.0055 | 0.0192 | -0.0047 |
| N6 | -0.075 | 1.928 | 0.656 | 0.0037 | 0.0013 | -0.0136 |
| C7 | 0.123 | 3.502 | 2.660 | -0.0045 | 0.0005 | 0.0019 |
| C8 | 0.133 | 6.289 | 2.090 | -0.0077 | -0.0002 | -0.0104 |
| O9 | 0.208 | 2.702 | 4.817 | 0.0021 | -0.0023 | 0.0047 |
| H10 | 0.043 | -8.241 | -2.239 | -0.0015 | 0.0180 | -0.0037 |
| H11 | -1.789 | -6.109 | -4.173 | 0.0140 | 0.0037 | 0.0083 |
| H12 | 1.655 | -6.010 | -4.206 | -0.0076 | 0.0057 | 0.0055 |
| H13 | -1.707 | -1.325 | 2.085 | -0.0052 | -0.0048 | 0.0029 |
| H14 | 1.557 | -1.336 | 2.159 | 0.0078 | -0.0024 | 0.0034 |
| H15 | -0.096 | 2.602 | -1.157 | 0.0007 | -0.0068 | 0.0133 |
| H16 | 0.303 | 6.643 | 0.050 | -0.0002 | 0.0017 | 0.0076 |
| H17 | 1.693 | 7.143 | 3.095 | 0.0021 | 0.0027 | 0.0013 |
| H18 | -1.645 | 7.114 | 2.781 | 0.0070 | -0.0027 | -0.0022 |